Proton affinities (calculated, isolated molecules, 298.15 K, ±0.02 eV)

OCc1cc(C(F)(F)F)ccn1:

| ion formed | atom | proton affinity (eV) |
| --- | --- | --- |
| OCc1cc(C(F)(F)F)cc[nH+]1 | N | 9.538 |

C#CC1CCN(C(=O)OC)C(=O)C1:

| ion formed | atom | proton affinity (eV) |
| --- | --- | --- |
| C#CC1CCN(C(=O)OC)C(=[OH+])C1 | O | 9.658 |
| C#CC1CCN(C(=[OH+])OC)C(=O)C1 | O | 9.541 |

CP(C)c1ccc2c(C(C#N)Cc3c[nH]cn3)[nH]cc2c1:

| ion formed | atom | proton affinity (eV) |
| --- | --- | --- |
| C[PH+](C)c1ccc2c(C(C#N)Cc3c[nH]cn3)[nH]cc2c1 | P | 10.502 |
| CP(C)c1ccc2c(C(C#N)Cc3c[nH]c[nH+]3)[nH]cc2c1 | N | 9.965 |
| CP(C)c1ccc2c(C(C#[NH+])Cc3c[nH]cn3)[nH]cc2c1 | N | 8.771 |

OCc1cccnc1-c1ccccc1:

| ion formed | atom | proton affinity (eV) |
| --- | --- | --- |
| OCc1ccc[nH+]c1-c1ccccc1 | N | 10.024 |
| [OH2+]Cc1cccnc1-c1ccccc1 | O | 8.488 |